Reaction enthalpies from bond strengths (computed, isolated molecules, 298.15 K, bond dissociation enthalpies in kJ/mol, ±2 kJ/mol):

NCC(=O)OCC(N)=O + CCl -> CC(=O)OCC(N)=O + NCCl
Broken: C-C in NCC(=O)OCC(N)=O 365.2, C-Cl in CCl 349.7
Formed: C-C in CC(=O)OCC(N)=O 397.5, C-Cl in NCCl 342.8
ΔH = 714.9 - 740.3 = -25.4 kJ/mol